Geometry (computed, isolated molecules, Å, at the energy minimum)

N#CCCOC(=O)/C=C/C(N)=O, C7H8N2O3:

20
N#CCCOC(=O)/C=C/C(N)=O C7H8N2O3
H -0.0587 1.9708 0.5063
C 0.3413 -0.1736 0.1235
H 1.1291 -0.4892 -3.1856
H -3.3085 0.5648 3.2463
O -1.8187 3.0472 1.9785
N 2.9579 -2.9831 -3.7746
O 0.0865 -1.3398 0.2953
C 1.3933 -1.3061 -2.5154
C -1.3882 0.7418 1.5749
C -2.1055 1.8883 2.2051
H -3.6164 2.2463 3.5226
H 2.3205 -1.5531 -0.5788
C 2.2504 -2.2484 -3.2310
C -0.3740 0.9641 0.7398
N -3.1059 1.5247 3.0478
O 1.3367 0.2651 -0.6710
C 2.1198 -0.7577 -1.2923
H 0.4814 -1.8147 -2.2087
H -1.6879 -0.2751 1.7970
H 3.0469 -0.2722 -1.5796

Rotational constants (GHz): 4.005, 0.287, 0.276

c1ccc(CCN2C[C@@H]3OCC[C@@]34OCCC[C@H]24)nc1, C16H22N2O2:

42
c1ccc(CCN2C[C@@H]3OCC[C@@]34OCCC[C@H]24)nc1 C16H22N2O2
C -0.7342 -0.8252 2.2425
C 0.6849 -3.6854 0.3011
N -0.1109 2.5708 -2.4103
H 1.7562 -3.4634 0.2732
C 0.0267 -1.6083 1.1617
H -2.6069 2.5786 -1.6306
H -0.9342 -3.8062 -1.1034
C 2.0006 3.5087 -1.7537
H 2.2131 -1.6067 0.8885
C -1.9245 2.1917 -0.8737
O 0.2165 -0.1303 3.0416
H -1.5253 1.1589 1.8560
C 1.5491 3.6498 -0.4479
H 1.7601 -1.4935 3.2927
H 1.4457 2.8434 -3.7209
H -2.2703 2.5393 0.1003
H 0.5733 -4.7440 0.5249
H -0.6194 -1.6718 -2.2312
H 1.4111 -0.0414 0.6286
C -1.5913 0.1591 1.4318
C -0.7850 -1.3175 -0.0911
H -2.9706 0.2943 -0.8148
C 1.1321 2.9667 -2.6919
H -2.6455 -0.1614 1.4389
H 2.9971 3.8081 -2.0425
N -1.0564 0.0986 0.0639
H 0.9120 -1.3776 -1.4100
C 1.5134 -0.6071 2.7002
H -1.3347 -1.4871 2.8675
H 2.2267 0.1827 2.9243
C -1.9396 0.6668 -0.9332
C -0.0670 -1.8510 -1.3084
C -0.5409 2.7069 -1.1502
H -1.7252 -1.8943 0.0129
H 0.6672 -3.8348 -1.8289
H -1.5840 0.3685 -1.9193
C 1.4143 -0.9520 1.2265
C 0.2590 3.2425 -0.1423
C 0.0613 -3.3603 -1.0556
H -0.1249 3.3220 0.8652
H 2.1903 4.0649 0.3171
O 0.0798 -3.0031 1.4003

Rotational constants (GHz): 0.564, 0.244, 0.227

c1ccc(CCN2C[C@@H]3OCC[C@]34OCCC[C@H]24)nc1, C16H22N2O2:

42
c1ccc(CCN2C[C@@H]3OCC[C@]34OCCC[C@H]24)nc1 C16H22N2O2
H -0.8783 2.0889 -0.2466
C -1.6303 0.1363 2.5345
C 0.7390 -0.4644 -2.3731
C -3.6561 -1.6382 -0.1350
H -0.7103 -1.2467 -1.0131
H -0.3368 2.5816 1.3766
H 3.2952 0.8866 -2.2335
O 1.4643 3.3438 -1.0227
H 2.2365 -1.7749 -0.4098
H -1.7878 -0.1151 3.5846
H 0.8799 -2.0142 0.6886
H 3.7629 1.4605 -0.6238
C -0.0887 1.9837 0.4977
H 0.3206 0.9762 2.9458
C 1.6477 1.0435 -0.7887
H -1.9337 -4.1474 1.3168
H 1.9649 2.4457 0.7592
H 2.2064 0.1188 1.0657
C -0.1324 0.2424 2.2607
C 0.3079 -1.4753 -1.3294
N 0.1156 0.5639 0.8732
H -3.4646 0.4055 0.5145
C -2.2995 -3.1494 1.1101
H 0.3137 -2.4777 -1.7613
C 2.6227 2.9368 -1.7859
H -2.1149 1.0948 2.3416
H 3.4449 3.6228 -1.5802
C -3.1587 -0.6202 0.6653
H 1.7451 -0.7068 -2.7416
N -1.8150 -2.1785 1.8877
C 1.2469 -1.3974 -0.1337
O 0.7167 0.8557 -1.8502
H 2.3553 3.0022 -2.8380
H -3.5701 -3.7635 -0.5083
C -3.2164 -2.9361 0.0890
H -4.3662 -1.4224 -0.9210
C -2.2398 -0.9282 1.6672
C 1.2653 2.3225 -0.0812
H 0.0626 -0.4506 -3.2254
C 1.3928 0.0448 0.3295
C 2.9773 1.4789 -1.3786
H 0.3151 -0.7289 2.4728

Rotational constants (GHz): 0.721, 0.242, 0.219

CO/C(Cc1ccc(C)cc1)=N/O, C10H13NO2:

26
CO/C(Cc1ccc(C)cc1)=N/O C10H13NO2
O -1.6124 -2.0862 1.0318
C -1.4253 -2.8525 2.2198
H -1.9485 -1.2666 -1.2642
C -0.8753 -1.3221 -1.0878
H -2.1155 0.8054 0.0697
H -0.4835 -2.5896 2.6968
H 2.5251 1.8664 -1.2187
C -1.0964 1.0354 -0.2128
H 1.8381 -3.6765 -0.5461
H -2.2638 -2.6027 2.8603
C -0.5754 2.2988 0.0413
C -0.3195 0.0584 -0.8307
H -1.1971 3.0472 0.5160
H 0.5271 4.7395 -0.0148
N 0.3054 -3.0300 0.2883
O 1.2098 -2.9992 -0.8019
C 1.3048 3.9778 -0.0138
C 1.5072 1.6376 -0.9296
C 0.9913 0.3723 -1.1835
H -1.4201 -3.9161 1.9908
H 1.7802 3.9918 0.9679
H 2.0578 4.2570 -0.7488
C 0.7341 2.6199 -0.3121
C -0.6596 -2.2166 0.0926
H -0.3957 -1.7679 -1.9547
H 1.6073 -0.3812 -1.6557

Rotational constants (GHz): 1.512, 0.440, 0.383

C[C@@H]1SC[C@@]2(Cl)NCC[C@@]23COC[C@@]13[Si](C)(C)C, C13H24ClNOSSi:

42
C[C@@H]1SC[C@@]2(Cl)NCC[C@@]23COC[C@@]13[Si](C)(C)C C13H24ClNOSSi
H -2.7718 -0.0864 -0.4043
C 1.3663 1.8806 2.5654
H -2.1260 -2.5938 -1.5683
H -2.5353 -2.5384 0.1467
H -0.7982 -1.1550 -2.9654
H -1.0968 1.5829 -1.6790
H 1.2505 -3.5290 -1.2306
C 0.3446 -2.4528 1.5126
C -1.7422 -2.7725 -0.5654
H -1.3535 0.3469 -3.6953
C -1.3044 -0.2136 -2.7629
H 0.8669 -2.3061 -2.4374
S 1.0771 0.9566 -2.3819
H 2.6984 2.3472 -1.3780
H 1.0908 3.0640 -1.2109
C -1.9949 0.2252 0.2911
Cl 2.7303 0.1359 0.3403
H -2.3230 -0.4327 -2.4491
H 1.3556 -2.1568 1.7889
O -2.1647 1.6198 0.5452
H 0.8261 -0.2007 2.2851
H -0.5523 0.8151 2.7119
C -0.5720 0.0418 -0.2609
C 0.1381 1.0806 0.6546
H -0.7545 2.9284 -0.1955
C 1.5255 1.5807 0.2543
Si -0.1496 -1.8448 -0.1890
C 1.6558 2.1351 -1.1463
H 0.3170 -3.5448 1.4759
C -0.5807 0.6223 -1.7118
C 1.1414 -2.4534 -1.3947
C -0.8894 2.2409 0.6402
H -0.8441 2.8227 1.5591
H -2.1300 -0.3354 1.2237
H 2.7795 2.7892 1.3075
N 1.8158 2.4886 1.2951
H 2.2042 1.4542 3.1179
H 0.8977 2.6440 3.1843
H -0.3428 -2.1367 2.2979
H -1.5376 -3.8420 -0.4788
H 2.1071 -1.9805 -1.2357
C 0.3753 0.7723 2.1437

Rotational constants (GHz): 0.433, 0.326, 0.324